Effects of one substituent (computed, gas phase, 298.15 K, machine-learned potential, ±0.6 kcal/mol)

Bond dissociation enthalpy

substituent	molecule	product	bond dissociation enthalpy (kcal/mol)
carbamoyl	N#Cc1cccc(C(=O)OCC(N)=O)c1	N#Cc1[c]ccc(C(=O)OCC(N)=O)c1 + [H]	114.8
nitro	N#Cc1cccc(C(=O)OC[N+](=O)[O-])c1	N#Cc1[c]ccc(C(=O)OC[N+](=O)[O-])c1 + [H]	114.9
fluoro	N#Cc1cccc(C(=O)OCF)c1	N#Cc1[c]ccc(C(=O)OCF)c1 + [H]	114.8
ethyl	CCCOC(=O)c1cccc(C#N)c1	CCCOC(=O)c1cc[c]c(C#N)c1 + [H]	114.7
acetyl	CC(=O)COC(=O)c1cccc(C#N)c1	CC(=O)COC(=O)c1cc[c]c(C#N)c1 + [H]	114.7
hydroxy	N#Cc1cccc(C(=O)OCO)c1	N#Cc1[c]ccc(C(=O)OCO)c1 + [H]	114.8
formyl	N#Cc1cccc(C(=O)OCC=O)c1	N#Cc1[c]ccc(C(=O)OCC=O)c1 + [H]	114.7
methoxy	COCOC(=O)c1cccc(C#N)c1	COCOC(=O)c1cc[c]c(C#N)c1 + [H]	114.7

Hydrogenation of the C=O bond with [H][H]

substituent	molecule	product	reaction enthalpy (kcal/mol)
trifluoromethyl	CN(C)CC(=O)CC(F)(F)F	CN(C)CC(O)CC(F)(F)F	-19.2
cyclopropyl	CN(C)CC(=O)CC1CC1	CN(C)CC(O)CC1CC1	-16.4
phenyl	CN(C)CC(=O)Cc1ccccc1	CN(C)CC(O)Cc1ccccc1	-16.7
carboxy	CN(C)CC(=O)CC(=O)O	CN(C)CC(O)CC(=O)O	-17.7
methylthio	CSCC(=O)CN(C)C	CSCC(O)CN(C)C	-16.3
cyano	CN(C)CC(=O)CC#N	CN(C)CC(O)CC#N	-19.2
hydroxymethyl	CN(C)CC(=O)CCO	CN(C)CC(O)CCO	-16.1
methylsulfonyl	CN(C)CC(=O)CS(C)(=O)=O	CN(C)CC(O)CS(C)(=O)=O	-18.7

Proton affinity

substituent	molecule	product	proton affinity (kcal/mol)
4-fluorophenyl	N=C(Cc1ccc(F)cc1)C1CCC1	[NH2+]=C(Cc1ccc(F)cc1)C1CCC1	231.7
H	CC(=N)C1CCC1	CC(=[NH2+])C1CCC1	229.0
acetyl	CC(=O)CC(=N)C1CCC1	CC(=O)CC(=[NH2+])C1CCC1	232.9
propargyl	C#CCCC(=N)C1CCC1	C#CCCC(=[NH2+])C1CCC1	231.4
2-thienyl	N=C(Cc1cccs1)C1CCC1	[NH2+]=C(Cc1cccs1)C1CCC1	232.5
amino	N=C(CN)C1CCC1	NCC(=[NH2+])C1CCC1	235.5